# Computed conformers (gas phase, atoms numbered as in the SMILES, hydrogens last, ±0.4 kJ/mol)

## Cn1nnnc1OCC/N=C\[C@H]1CNCC[C@@H](C=O)C1

conformer: shape | ΔE (kJ/mol)
1: N5-C6-O7-C8 6°; C6-O7-C8-C9 71°; O7-C8-C9-N10 65°; C8-C9-N10-C11 -135°; N10-C11-C12-C13 -51° | 0.00
2: N5-C6-O7-C8 -2°; C6-O7-C8-C9 76°; O7-C8-C9-N10 172°; C8-C9-N10-C11 173°; N10-C11-C12-C13 96° | 4.61
3: N5-C6-O7-C8 -5°; C6-O7-C8-C9 -180°; O7-C8-C9-N10 69°; C8-C9-N10-C11 -105°; N10-C11-C12-C13 141° | 6.95
4: N5-C6-O7-C8 -4°; C6-O7-C8-C9 172°; O7-C8-C9-N10 173°; C8-C9-N10-C11 91°; N10-C11-C12-C13 99° | 8.69

## C=C[C@H](S/C=C\c1ccco1)B(O)O

1: C1-C2-C3-S4 -123°; C2-C3-S4-C5 55°; C3-S4-C5-C6 172°; C5-C6-C7-C8 2°; C2-C3-B12-O13 -95° | 0.00
2: C1-C2-C3-S4 -124°; C2-C3-S4-C5 54°; C3-S4-C5-C6 178°; C5-C6-C7-C8 180°; C2-C3-B12-O13 -96° | 2.02
3: C1-C2-C3-S4 -122°; C2-C3-S4-C5 66°; C3-S4-C5-C6 174°; C5-C6-C7-C8 2°; C2-C3-B12-O13 -117° | 6.13

## C1=C(Oc2ccccc2)[C@H]1Cc1ccccc1

1: C1-C2-O3-C4 -174°; C2-O3-C4-C5 34°; C2-C10-C11-C12 -85°; C10-C11-C12-C13 94° | 0.00
2: C1-C2-O3-C4 1°; C2-O3-C4-C5 -172°; C2-C10-C11-C12 142°; C10-C11-C12-C13 -86° | 5.72
3: C1-C2-O3-C4 -177°; C2-O3-C4-C5 110°; C2-C10-C11-C12 -89°; C10-C11-C12-C13 138° | 10.10

## C[Si](C)(C)n1nnnc1Sc1ncsc1Oc1nnsn1

1: C1-Si2-N5-N6 -119°; N8-C9-S10-C11 99°; C9-S10-C11-N12 136°; S14-C15-O16-C17 -87°; C15-O16-C17-N18 -7° | 0.00
2: C1-Si2-N5-N6 -106°; N8-C9-S10-C11 -102°; C9-S10-C11-N12 -144°; S14-C15-O16-C17 85°; C15-O16-C17-N18 7° | 0.13
3: C1-Si2-N5-N6 -6°; N8-C9-S10-C11 -47°; C9-S10-C11-N12 136°; S14-C15-O16-C17 -77°; C15-O16-C17-N18 23° | 2.28
4: C1-Si2-N5-N6 -42°; N8-C9-S10-C11 -96°; C9-S10-C11-N12 -90°; S14-C15-O16-C17 97°; C15-O16-C17-N18 162° | 2.44
5: C1-Si2-N5-N6 -116°; N8-C9-S10-C11 29°; C9-S10-C11-N12 -124°; S14-C15-O16-C17 -103°; C15-O16-C17-N18 -177° | 9.36

## O=C(Nc1ccnc2ccccc12)[C@@H]1CC[C@@H]2CCC[C@@H]2CC1

1: O1-C2-N3-C4 3°; C2-N3-C4-C5 -3°; O1-C2-C14-C15 46° | 0.00
2: O1-C2-N3-C4 0°; C2-N3-C4-C5 -2°; O1-C2-C14-C15 -68° | 3.13
3: O1-C2-N3-C4 0°; C2-N3-C4-C5 -7°; O1-C2-C14-C15 -165° | 3.22
4: O1-C2-N3-C4 -1°; C2-N3-C4-C5 -3°; O1-C2-C14-C15 -117° | 3.73
5: O1-C2-N3-C4 1°; C2-N3-C4-C5 -3°; O1-C2-C14-C15 47° | 7.08

## COC(=O)c1ccc(C#N)o1

1: C1-O2-C3-O4 0°; O2-C3-C5-C6 -179° | 0.00
2: C1-O2-C3-O4 0°; O2-C3-C5-C6 0° | 1.60

16
COC(=O)c1ccc(C#N)o1 conformer 1, 0.00 kJ/mol
C -2.972 1.288 -0.230
O -1.815 0.447 -0.122
C -0.660 1.110 -0.095
O -0.542 2.308 -0.154
C 0.498 0.210 0.018
C 1.824 0.511 0.087
C 2.505 -0.731 0.185
C 1.532 -1.687 0.166
C 1.605 -3.102 0.234
N 1.690 -4.255 0.289
O 0.300 -1.131 0.066
H -2.927 1.870 -1.146
H -3.817 0.611 -0.243
H -3.026 1.960 0.622
H 2.241 1.502 0.068
H 3.563 -0.909 0.258

16
COC(=O)c1ccc(C#N)o1 conformer 2, 1.60 kJ/mol
C 3.261 0.617 0.038
O 1.835 0.766 0.084
C 1.161 -0.379 -0.084
O 1.662 -1.456 -0.265
C -0.287 -0.128 -0.016
C -1.016 1.008 0.174
C -2.379 0.610 0.137
C -2.362 -0.737 -0.071
C -3.418 -1.676 -0.194
N -4.306 -2.414 -0.289
O -1.094 -1.204 -0.167
H 3.660 1.614 0.179
H 3.564 0.210 -0.922
H 3.593 -0.048 0.831
H -0.617 1.995 0.318
H -3.256 1.222 0.247